Proton affinities of C=CC(O)CO, calculated (gas phase, 298.15 K, from a machine-learned potential, ±0.4 kcal/mol):

ion formed	atom	proton affinity (kcal/mol)
C=CC([OH2+])CO	O	195.5
C=CC(O)C[OH2+]	O	193.9